**Computed effects of one substituent (isolated molecules, 298.15 K, from a machine-learned potential, ±0.5 kcal/mol)**

**Bond dissociation enthalpy**

substituent	molecule	product	bond dissociation enthalpy (kcal/mol)
methylthio	CSc1ccncc1C(C)C	CSc1[c]cncc1C(C)C + [H]	111.5
mercapto	CC(C)c1cnccc1S	CC(C)c1cnc[c]c1S + [H]	113.3
vinyl	C=Cc1ccncc1C(C)C	C=Cc1[c]cncc1C(C)C + [H]	112.6
tert-butyl	CC(C)c1cnccc1C(C)(C)C	CC(C)c1cnc[c]c1C(C)(C)C + [H]	110.4
hydroxymethyl	CC(C)c1cnccc1CO	CC(C)c1cnc[c]c1CO + [H]	112.6
methyl	Cc1ccncc1C(C)C	Cc1[c]cncc1C(C)C + [H]	112.7
carboxy	CC(C)c1cnccc1C(=O)O	CC(C)c1cnc[c]c1C(=O)O + [H]	113.6
dimethylamino	CC(C)c1cnccc1N(C)C	CC(C)c1cnc[c]c1N(C)C + [H]	112.1
ethyl	CCc1ccncc1C(C)C	CCc1[c]cncc1C(C)C + [H]	112.5
hydroxy	CC(C)c1cnccc1O	CC(C)c1cnc[c]c1O + [H]	113.3
H	3-isopropylpyridine, CC(C)c1cccnc1	CC(C)c1c[c]cnc1 + [H]	112.8
amino	CC(C)c1cnccc1N	CC(C)c1cnc[c]c1N + [H]	113.3
bromo	CC(C)c1cnccc1Br	CC(C)c1cnc[c]c1Br + [H]	113.9
trifluoromethyl	CC(C)c1cnccc1C(F)(F)F	CC(C)c1cnc[c]c1C(F)(F)F + [H]	114.1
formyl	CC(C)c1cnccc1C=O	CC(C)c1cnc[c]c1C=O + [H]	113.2
cyclopropyl	CC(C)c1cnccc1C1CC1	CC(C)c1cnc[c]c1C1CC1 + [H]	111.8
aminomethyl	CC(C)c1cnccc1CN	CC(C)c1cnc[c]c1CN + [H]	112.5
cyano	CC(C)c1cnccc1C#N	CC(C)c1cnc[c]c1C#N + [H]	114.6
acetoxy	CC(=O)Oc1ccncc1C(C)C	CC(=O)Oc1[c]cncc1C(C)C + [H]	114.3
chloro	CC(C)c1cnccc1Cl	CC(C)c1cnc[c]c1Cl + [H]	114.5

substituent	molecule	product	bond dissociation enthalpy (kcal/mol)
H	COC(O)CN(C)C	COC(O)[CH]N(C)C + [H]	94.4
propynyl	CC#CC(O)(CN(C)C)OC	CC#CC(O)([CH]N(C)C)OC + [H]	96.0
acetyl	COC(O)(CN(C)C)C(C)=O	COC(O)([CH]N(C)C)C(C)=O + [H]	92.2
carboxy	COC(O)(CN(C)C)C(=O)O	COC(O)([CH]N(C)C)C(=O)O + [H]	97.8
2-oxopropyl	COC(O)(CC(C)=O)CN(C)C	COC(O)([CH]N(C)C)CC(C)=O + [H]	93.0
aminomethyl	COC(O)(CN)CN(C)C	COC(O)([CH]N(C)C)CN + [H]	94.3

**Loss of hydrogen bromide**

substituent	molecule	product	reaction enthalpy (kcal/mol)
H	CC(Br)c1ccco1	C=Cc1ccco1 + Br	14.7
carboxy	O=C(O)CC(Br)c1ccco1	O=C(O)C=Cc1ccco1 + Br	9.9
acetyl	CC(=O)CC(Br)c1ccco1	CC(=O)C=Cc1ccco1 + Br	10.4
phenyl	BrC(Cc1ccccc1)c1ccco1	C(=Cc1ccco1)c1ccccc1 + Br	10.6
cyclobutyl	BrC(CC1CCC1)c1ccco1	C(=CC1CCC1)c1ccco1 + Br	14.8
hydroxy	OCC(Br)c1ccco1	OC=Cc1ccco1 + Br	7.4
propargyl	C#CCCC(Br)c1ccco1	C#CCC=Cc1ccco1 + Br	13.6